# Tautomers, calculated (isolated molecules, 298.15 K, from a machine-learned potential, ±0.02 eV)

tautomer A           tautomer B           ΔH (A to B) (eV)  ΔG (A to B) (eV)  B at equilibrium (%)
O=C(CCCO)OP(=O)(O)O  O=P(O)(O)OC(O)=CCCO  0.966             0.942             <1